**Bonds broken and formed (calculated, gas phase, 298.15 K, bond dissociation enthalpies in kJ/mol, ±2 kJ/mol)**

CC(C)(C)CNS(=O)(=O)CC=O + water, O → O=CCS(=O)(=O)O + CC(C)(C)CN; broken S-N in CC(C)(C)CNS(=O)(=O)CC=O 323, O-H in water, O 496; formed S-O in O=CCS(=O)(=O)O 387, N-H in CC(C)(C)CN 414; ΔH 819 - 801 = 18 kJ/mol

CC(C)(C)CNS(=O)(=O)CF + methane, C → fluoromethane, CF + CC(C)(C)CNS(C)(=O)=O; broken F-C in CC(C)(C)CNS(=O)(=O)CF 455, C-H in methane, C 438; formed F-C in fluoromethane, CF 461, C-H in CC(C)(C)CNS(C)(=O)=O 432; ΔH 893 - 893 = 0 kJ/mol

CC(C)(C)CNS(=O)(=O)CO + methane, C → CCS(=O)(=O)NCC(C)(C)C + water, O; broken C-O in CC(C)(C)CNS(=O)(=O)CO 402, C-H in methane, C 438; formed C-C in CCS(=O)(=O)NCC(C)(C)C 386, O-H in water, O 496; ΔH 840 - 882 = -42 kJ/mol

CC(C)(C)CNS(=O)(=O)CS(C)(=O)=O + hydrogen, [H][H] → CS(=O)(=O)CS(N)(=O)=O + neopentane, CC(C)(C)C; broken N-C in CC(C)(C)CNS(=O)(=O)CS(C)(=O)=O 398, H-H in hydrogen, [H][H] 435; formed N-H in CS(=O)(=O)CS(N)(=O)=O 459, C-H in neopentane, CC(C)(C)C 429; ΔH 833 - 888 = -55 kJ/mol

CC(C)(C)CS(=O)(=O)NCC=O + hydrogen sulfide, S → methanethiol, CS + CC(C)CS(=O)(=O)NCC=O; broken C-C in CC(C)(C)CS(=O)(=O)NCC=O 352, S-H in hydrogen sulfide, S 380; formed C-S in methanethiol, CS 311, C-H in CC(C)CS(=O)(=O)NCC=O 398; ΔH 732 - 709 = 23 kJ/mol